## Conformers of O=S(=O)(N[C@@]12CCCC[C@@H]1SCS2)[C@@H]1CCOC1, calculated (gas phase, atoms numbered as in the SMILES, hydrogens last, machine-learned potential, ±0.1 kcal/mol)

{"conformer": "1", "shape": "O1-S2-N4-C5 -49°; S2-N4-C5-C6 51°; O1-S2-C14-C15 -71°; N4 on C5 equatorial; S13 on C5 axial; S11 on C10 equatorial", "relative_energy_kcal_per_mol": 0.00}
{"conformer": "2", "shape": "O1-S2-N4-C5 -14°; S2-N4-C5-C6 -58°; O1-S2-C14-C15 -71°; N4 on C5 equatorial; S13 on C5 axial; S11 on C10 equatorial", "relative_energy_kcal_per_mol": 0.11}
{"conformer": "3", "shape": "O1-S2-N4-C5 143°; S2-N4-C5-C6 -70°; O1-S2-C14-C15 45°; N4 on C5 equatorial; S13 on C5 axial; S11 on C10 equatorial", "relative_energy_kcal_per_mol": 0.21}
{"conformer": "4", "shape": "O1-S2-N4-C5 -4°; S2-N4-C5-C6 -175°; O1-S2-C14-C15 68°; N4 on C5 axial; S13 on C5 equatorial; S11 on C10 axial", "relative_energy_kcal_per_mol": 4.58}
{"conformer": "5", "shape": "O1-S2-N4-C5 53°; S2-N4-C5-C6 -162°; O1-S2-C14-C15 82°; N4 on C5 axial; S13 on C5 equatorial; S11 on C10 axial", "relative_energy_kcal_per_mol": 5.65}